**Calculated geometry (gas phase, Å, at the energy minimum)**

21
C9H9NOS
C 1.729 -2.478 -2.433
H 0.154 -1.682 1.653
C -0.493 -0.246 -1.337
H 0.781 2.860 2.375
C -0.190 -2.697 -0.843
H -0.727 1.868 -1.656
N 0.964 -2.975 -1.666
C -0.538 1.077 -0.945
C -0.341 1.417 0.397
C -0.224 3.117 2.035
H -0.643 -0.498 -2.379
H -0.149 -3.357 0.021
H -0.960 2.642 2.685
C -0.044 -0.911 0.920
H 0.073 0.659 2.374
C -0.090 0.421 1.334
S 2.793 -1.924 -3.459
H -1.073 -2.966 -1.423
O -0.417 2.741 0.684
C -0.249 -1.260 -0.405
H -0.354 4.193 2.066
SMILES: COc1ccc(CN=C=S)cc1

10
C3H3F2NS
H -0.390 -0.380 1.792
C -0.908 -0.263 0.842
S 2.399 2.373 -1.207
N 1.164 0.051 -0.356
H 0.128 -1.732 -0.289
H -0.646 -0.461 -1.258
F -2.028 -1.026 0.854
C -0.073 -0.666 -0.354
F -1.290 1.028 0.721
C 1.644 1.076 -0.744
SMILES: FC(F)CN=C=S

11
C4H4N2S
C 0.396 -0.524 2.195
H -1.366 -0.193 0.164
H 1.661 -0.103 0.587
C -0.470 0.610 -2.463
C 0.679 -0.539 0.761
N 0.144 -0.491 3.322
H -0.406 1.279 0.342
H 0.704 -1.569 0.411
C -0.383 0.246 -0.003
N -0.079 0.217 -1.404
S -0.882 1.066 -3.910
SMILES: N#CCCN=C=S

8
C3H2N2S
N 0.501 -0.657 0.653
C 0.729 0.541 -0.105
S -1.538 -2.457 1.149
H 1.026 1.340 0.573
C -0.454 0.971 -0.860
C -0.420 -1.410 0.834
N -1.394 1.298 -1.446
H 1.551 0.373 -0.798
SMILES: N#CCN=C=S

11
C3H4N2OS
O 1.515 1.584 1.156
N 0.549 -0.417 1.618
S -2.392 -1.652 -2.615
H 0.963 -0.452 2.531
C 0.157 0.649 -0.538
H -0.436 1.558 -0.618
C -1.406 -0.955 -1.609
H 0.956 0.696 -1.276
H -0.045 -1.158 1.299
C 0.808 0.651 0.836
N -0.668 -0.503 -0.783
SMILES: NC(=O)CN=C=S